## Computed conformers (gas phase, atoms numbered as in the SMILES, hydrogens last, from a machine-learned potential, ±0.004 eV)

### C[C@H](c1cccc(NO)c1)[C@@]1([C@@H](C)c2ccccc2)CCCO1

conformer,shape,relative energy (eV)
1,C1-C2-C3-C4 109°; C6-C7-N8-O9 153°; C7-N8-O9-H32 121°; C1-C2-C11-C12 174°; C2-C11-C12-C13 62°,0.000
2,C1-C2-C3-C4 152°; C6-C7-N8-O9 152°; C7-N8-O9-H32 123°; C1-C2-C11-C12 -54°; C2-C11-C12-C13 -168°,0.006
3,C1-C2-C3-C4 -64°; C6-C7-N8-O9 -26°; C7-N8-O9-H32 121°; C1-C2-C11-C12 175°; C2-C11-C12-C13 63°,0.012
4,C1-C2-C3-C4 152°; C6-C7-N8-O9 -28°; C7-N8-O9-H32 122°; C1-C2-C11-C12 -53°; C2-C11-C12-C13 -168°,0.014
5,C1-C2-C3-C4 152°; C6-C7-N8-O9 -157°; C7-N8-O9-H32 -123°; C1-C2-C11-C12 -54°; C2-C11-C12-C13 -168°,0.015

### C[C@H](c1cccc(NO)c1)[C@]1([C@@H](C)c2ccccc2)CCCO1

conformer,shape,relative energy (eV)
1,C1-C2-C3-C4 131°; C6-C7-N8-O9 -29°; C7-N8-O9-H32 122°; C1-C2-C11-C12 -57°; C2-C11-C12-C13 180°,0.000
2,C1-C2-C3-C4 -69°; C6-C7-N8-O9 -155°; C7-N8-O9-H32 -122°; C1-C2-C11-C12 -180°; C2-C11-C12-C13 57°,0.010
3,C1-C2-C3-C4 112°; C6-C7-N8-O9 -29°; C7-N8-O9-H32 122°; C1-C2-C11-C12 -179°; C2-C11-C12-C13 57°,0.010
4,C1-C2-C3-C4 127°; C6-C7-N8-O9 -30°; C7-N8-O9-H32 122°; C1-C2-C11-C12 -53°; C2-C11-C12-C13 -174°,0.073
5,C1-C2-C3-C4 130°; C6-C7-N8-O9 30°; C7-N8-O9-H32 -122°; C1-C2-C11-C12 -63°; C2-C11-C12-C13 -60°,0.150

### Cc1cnc(C2CC2)cn1

conformer,shape,relative energy (eV)
1,N4-C5-C6-C7 -35°,0.000
2,N4-C5-C6-C7 -145°,0.103

### C=CC[C@@H](CC)OC(C)=O

conformer,shape,relative energy (eV)
1,C1-C2-C3-C4 117°; C2-C3-C4-C5 -179°; C3-C4-C5-C6 -178°; C3-C4-O7-C8 100°; C4-O7-C8-C9 -177°,0.000
2,C1-C2-C3-C4 -119°; C2-C3-C4-C5 69°; C3-C4-C5-C6 -176°; C3-C4-O7-C8 83°; C4-O7-C8-C9 180°,0.005
3,C1-C2-C3-C4 123°; C2-C3-C4-C5 -55°; C3-C4-C5-C6 -62°; C3-C4-O7-C8 83°; C4-O7-C8-C9 179°,0.027
4,C1-C2-C3-C4 109°; C2-C3-C4-C5 65°; C3-C4-C5-C6 -180°; C3-C4-O7-C8 83°; C4-O7-C8-C9 179°,0.027
5,C1-C2-C3-C4 -118°; C2-C3-C4-C5 177°; C3-C4-C5-C6 -69°; C3-C4-O7-C8 155°; C4-O7-C8-C9 179°,0.035